# Bond lengths and angles (computed, isolated molecules, atoms numbered as in the SMILES, hydrogens last)

## O=CC(=O)C(=O)[SiH3]

{"bond": "O1=C2", "length_angstrom": 1.203}
{"bond": "C2-C3", "length_angstrom": 1.522}
{"bond": "C3=O4", "length_angstrom": 1.210}
{"bond": "C3-C5", "length_angstrom": 1.530}
{"bond": "C5=O6", "length_angstrom": 1.213}
{"bond": "C5-Si7", "length_angstrom": 1.926}

{"angle": "O1-C2-C3", "value_degrees": 121.4}
{"angle": "C2-C3-O4", "value_degrees": 120.1}
{"angle": "C2-C3-C5", "value_degrees": 120.3}
{"angle": "O4-C3-C5", "value_degrees": 119.6}
{"angle": "C3-C5-O6", "value_degrees": 118.6}
{"angle": "C3-C5-Si7", "value_degrees": 117.7}
{"angle": "O6-C5-Si7", "value_degrees": 123.4}

## N#C[C@H]1CC[C@]23CCSCS[C@H](NN)[C@@H]2CNCC[C@@H]3[C@@H]1C(N)=O

{"bond": "N1#C2", "length_angstrom": 1.157}
{"bond": "C2-C3", "length_angstrom": 1.466}
{"bond": "C3-C4", "length_angstrom": 1.534}
{"bond": "C4-C5", "length_angstrom": 1.523}
{"bond": "C5-C6", "length_angstrom": 1.535}
{"bond": "C6-C7", "length_angstrom": 1.559}
{"bond": "C7-C8", "length_angstrom": 1.546}
{"bond": "C8-S9", "length_angstrom": 1.812}
{"bond": "S9-C10", "length_angstrom": 1.811}
{"bond": "C10-S11", "length_angstrom": 1.809}
{"bond": "S11-C12", "length_angstrom": 1.841}
{"bond": "C12-N13", "length_angstrom": 1.449}
{"bond": "N13-N14", "length_angstrom": 1.430}
{"bond": "C12-C15", "length_angstrom": 1.537}
{"bond": "C15-C16", "length_angstrom": 1.532}
{"bond": "C16-N17", "length_angstrom": 1.456}
{"bond": "N17-C18", "length_angstrom": 1.455}
{"bond": "C18-C19", "length_angstrom": 1.519}
{"bond": "C19-C20", "length_angstrom": 1.544}
{"bond": "C20-C21", "length_angstrom": 1.559}
{"bond": "C21-C22", "length_angstrom": 1.525}
{"bond": "C22-N23", "length_angstrom": 1.363}
{"bond": "C22=O24", "length_angstrom": 1.214}
{"bond": "C21-C3", "length_angstrom": 1.536}
{"bond": "C15-C6", "length_angstrom": 1.569}
{"bond": "C20-C6", "length_angstrom": 1.571}

{"angle": "N1-C2-C3", "value_degrees": 176.3}
{"angle": "C2-C3-C4", "value_degrees": 109.5}
{"angle": "C2-C3-C21", "value_degrees": 109.6}
{"angle": "C4-C3-C21", "value_degrees": 112.0}
{"angle": "C3-C4-C5", "value_degrees": 111.4}
{"angle": "C4-C5-C6", "value_degrees": 112.0}
{"angle": "C5-C6-C7", "value_degrees": 111.4}
{"angle": "C5-C6-C15", "value_degrees": 113.3}
{"angle": "C5-C6-C20", "value_degrees": 108.3}
{"angle": "C7-C6-C15", "value_degrees": 110.2}
{"angle": "C7-C6-C20", "value_degrees": 105.7}
{"angle": "C15-C6-C20", "value_degrees": 107.6}
{"angle": "C6-C7-C8", "value_degrees": 119.8}
{"angle": "C7-C8-S9", "value_degrees": 116.2}

## N#C[C@H]1CC[C@]23CCSCS[C@@H](NN)[C@H]2CNCC[C@H]3[C@H]1C(N)=O

{"bond": "N1#C2", "length_angstrom": 1.157}
{"bond": "C2-C3", "length_angstrom": 1.466}
{"bond": "C3-C4", "length_angstrom": 1.527}
{"bond": "C4-C5", "length_angstrom": 1.520}
{"bond": "C5-C6", "length_angstrom": 1.541}
{"bond": "C6-C7", "length_angstrom": 1.554}
{"bond": "C7-C8", "length_angstrom": 1.542}
{"bond": "C8-S9", "length_angstrom": 1.809}
{"bond": "S9-C10", "length_angstrom": 1.802}
{"bond": "C10-S11", "length_angstrom": 1.812}
{"bond": "S11-C12", "length_angstrom": 1.858}
{"bond": "C12-N13", "length_angstrom": 1.446}
{"bond": "N13-N14", "length_angstrom": 1.426}
{"bond": "C12-C15", "length_angstrom": 1.542}
{"bond": "C15-C16", "length_angstrom": 1.536}
{"bond": "C16-N17", "length_angstrom": 1.460}
{"bond": "N17-C18", "length_angstrom": 1.457}
{"bond": "C18-C19", "length_angstrom": 1.526}
{"bond": "C19-C20", "length_angstrom": 1.538}
{"bond": "C20-C21", "length_angstrom": 1.556}
{"bond": "C21-C22", "length_angstrom": 1.528}
{"bond": "C22-N23", "length_angstrom": 1.361}
{"bond": "C22=O24", "length_angstrom": 1.218}
{"bond": "C21-C3", "length_angstrom": 1.539}
{"bond": "C15-C6", "length_angstrom": 1.560}
{"bond": "C20-C6", "length_angstrom": 1.564}

{"angle": "N1-C2-C3", "value_degrees": 178.6}
{"angle": "C2-C3-C4", "value_degrees": 112.7}
{"angle": "C2-C3-C21", "value_degrees": 110.8}
{"angle": "C4-C3-C21", "value_degrees": 111.5}
{"angle": "C3-C4-C5", "value_degrees": 108.0}
{"angle": "C4-C5-C6", "value_degrees": 114.7}
{"angle": "C5-C6-C7", "value_degrees": 114.0}
{"angle": "C5-C6-C15", "value_degrees": 106.0}
{"angle": "C5-C6-C20", "value_degrees": 106.7}
{"angle": "C7-C6-C15", "value_degrees": 110.1}
{"angle": "C7-C6-C20", "value_degrees": 110.7}
{"angle": "C15-C6-C20", "value_degrees": 109.0}
{"angle": "C6-C7-C8", "value_degrees": 118.3}
{"angle": "C7-C8-S9", "value_degrees": 114.2}

## C(=N\C1CCCCC1)/n1cc(O[C@H]2NC[C@H]3CCNC[C@H]3N2)cn1

{"bond": "C1=N2", "length_angstrom": 1.263}
{"bond": "N2-C3", "length_angstrom": 1.464}
{"bond": "C3-C4", "length_angstrom": 1.527}
{"bond": "C4-C5", "length_angstrom": 1.525}
{"bond": "C5-C6", "length_angstrom": 1.525}
{"bond": "C6-C7", "length_angstrom": 1.525}
{"bond": "C7-C8", "length_angstrom": 1.525}
{"bond": "C1-N9", "length_angstrom": 1.392}
{"bond": "N9:C10", "length_angstrom": 1.367}
{"bond": "C10:C11", "length_angstrom": 1.374}
{"bond": "C11-O12", "length_angstrom": 1.355}
{"bond": "O12-C13", "length_angstrom": 1.440}
{"bond": "C13-N14", "length_angstrom": 1.438}
{"bond": "N14-C15", "length_angstrom": 1.464}
{"bond": "C15-C16", "length_angstrom": 1.526}
{"bond": "C16-C17", "length_angstrom": 1.529}
{"bond": "C17-C18", "length_angstrom": 1.521}
{"bond": "C18-N19", "length_angstrom": 1.458}
{"bond": "N19-C20", "length_angstrom": 1.459}
{"bond": "C20-C21", "length_angstrom": 1.531}
{"bond": "C21-N22", "length_angstrom": 1.463}
{"bond": "C11:C23", "length_angstrom": 1.416}
{"bond": "C23:N24", "length_angstrom": 1.322}
{"bond": "C8-C3", "length_angstrom": 1.527}
{"bond": "N24:N9", "length_angstrom": 1.351}
{"bond": "N22-C13", "length_angstrom": 1.428}
{"bond": "C21-C16", "length_angstrom": 1.531}

{"angle": "N2-C1-N9", "value_degrees": 120.9}
{"angle": "C1-N2-C3", "value_degrees": 117.3}
{"angle": "N2-C3-C4", "value_degrees": 112.5}
{"angle": "N2-C3-C8", "value_degrees": 112.5}
{"angle": "C4-C3-C8", "value_degrees": 110.7}
{"angle": "C3-C4-C5", "value_degrees": 110.7}
{"angle": "C4-C5-C6", "value_degrees": 111.1}
{"angle": "C5-C6-C7", "value_degrees": 111.0}
{"angle": "C6-C7-C8", "value_degrees": 111.1}
{"angle": "C7-C8-C3", "value_degrees": 110.8}
{"angle": "C1-N9-C10", "value_degrees": 128.0}
{"angle": "C1-N9-N24", "value_degrees": 118.9}
{"angle": "C10-N9-N24", "value_degrees": 113.1}
{"angle": "N9-C10-C11", "value_degrees": 105.2}

## C[Si](C)(C)C1([N+](=O)[O-])CCCC1

{"bond": "C1-Si2", "length_angstrom": 1.861}
{"bond": "Si2-C3", "length_angstrom": 1.861}
{"bond": "Si2-C4", "length_angstrom": 1.867}
{"bond": "Si2-C5", "length_angstrom": 1.918}
{"bond": "C5-N6", "length_angstrom": 1.507}
{"bond": "N6=O7", "length_angstrom": 1.224}
{"bond": "N6-O8", "length_angstrom": 1.225}
{"bond": "C5-C9", "length_angstrom": 1.547}
{"bond": "C9-C10", "length_angstrom": 1.531}
{"bond": "C10-C11", "length_angstrom": 1.525}
{"bond": "C11-C12", "length_angstrom": 1.528}
{"bond": "C12-C5", "length_angstrom": 1.544}

{"angle": "C1-Si2-C3", "value_degrees": 111.1}
{"angle": "C1-Si2-C4", "value_degrees": 110.8}
{"angle": "C1-Si2-C5", "value_degrees": 108.9}
{"angle": "C3-Si2-C4", "value_degrees": 110.7}
{"angle": "C3-Si2-C5", "value_degrees": 108.8}
{"angle": "C4-Si2-C5", "value_degrees": 106.4}
{"angle": "Si2-C5-N6", "value_degrees": 105.4}
{"angle": "Si2-C5-C9", "value_degrees": 112.6}
{"angle": "Si2-C5-C12", "value_degrees": 112.1}
{"angle": "N6-C5-C9", "value_degrees": 110.2}
{"angle": "N6-C5-C12", "value_degrees": 110.8}
{"angle": "C9-C5-C12", "value_degrees": 105.9}
{"angle": "C5-N6-O7", "value_degrees": 117.8}
{"angle": "C5-N6-O8", "value_degrees": 118.2}

## COc1cocc1Cl

{"bond": "C1-O2", "length_angstrom": 1.418}
{"bond": "O2-C3", "length_angstrom": 1.343}
{"bond": "C3:C4", "length_angstrom": 1.360}
{"bond": "C4:O5", "length_angstrom": 1.369}
{"bond": "O5:C6", "length_angstrom": 1.353}
{"bond": "C6:C7", "length_angstrom": 1.354}
{"bond": "C7-Cl8", "length_angstrom": 1.705}
{"bond": "C7:C3", "length_angstrom": 1.432}

{"angle": "C1-O2-C3", "value_degrees": 113.5}
{"angle": "O2-C3-C4", "value_degrees": 131.0}
{"angle": "O2-C3-C7", "value_degrees": 123.0}
{"angle": "C4-C3-C7", "value_degrees": 106.0}
{"angle": "C3-C4-O5", "value_degrees": 109.8}
{"angle": "C4-O5-C6", "value_degrees": 107.4}
{"angle": "O5-C6-C7", "value_degrees": 110.3}
{"angle": "C6-C7-Cl8", "value_degrees": 127.6}
{"angle": "C6-C7-C3", "value_degrees": 106.5}
{"angle": "Cl8-C7-C3", "value_degrees": 125.8}